**Computed proton affinities of CC(=O)N=CC=O (gas phase, 298.15 K, machine-learned potential, ±0.4 kcal/mol)**

ion formed: atom; proton affinity (kcal/mol)
- CC(=O)[NH+]=CC=O: N; 201.0
- CC(=[OH+])N=CC=O: O; 199.3